**Conformers of NN[C@@H]1C[C@@H](C(=O)Nc2ccccc2Cl)CC1(F)F, computed (gas phase, atoms numbered as in the SMILES, hydrogens last, ±0.1 kcal/mol)**

| conformer | shape | ΔE (kcal/mol) |
| --- | --- | --- |
| 1 | H20-N1-N2-C3 32°; N1-N2-C3-C4 57°; C4-C5-C6-O7 84°; C5-C6-N8-C9 174°; C6-N8-C9-C10 1° | 0.00 |
| 2 | H20-N1-N2-C3 85°; N1-N2-C3-C4 -174°; C4-C5-C6-O7 109°; C5-C6-N8-C9 175°; C6-N8-C9-C10 6° | 0.55 |
| 3 | H20-N1-N2-C3 -85°; N1-N2-C3-C4 -66°; C4-C5-C6-O7 78°; C5-C6-N8-C9 174°; C6-N8-C9-C10 1° | 0.65 |
| 4 | H20-N1-N2-C3 31°; N1-N2-C3-C4 -66°; C4-C5-C6-O7 20°; C5-C6-N8-C9 -174°; C6-N8-C9-C10 -8° | 0.99 |
| 5 | H20-N1-N2-C3 -86°; N1-N2-C3-C4 -172°; C4-C5-C6-O7 -112°; C5-C6-N8-C9 -178°; C6-N8-C9-C10 -6° | 1.38 |